Calculated conformers (gas phase, atoms numbered as in the SMILES, hydrogens last, machine-learned potential, ±0.1 kcal/mol):

CS(=O)(=O)/C=C/[C@H]1C[C@H]1CO

{"conformer": "1", "shape": "C1-S2-C5-C6 112°; C5-C6-C7-C8 151°; C8-C9-C10-O11 150°; C9-C10-O11-H23 -66°", "energy_above_the_lowest_kcal_per_mol": 0.00}
{"conformer": "2", "shape": "C1-S2-C5-C6 112°; C5-C6-C7-C8 155°; C8-C9-C10-O11 15°; C9-C10-O11-H23 162°", "energy_above_the_lowest_kcal_per_mol": 0.91}
{"conformer": "3", "shape": "C1-S2-C5-C6 -117°; C5-C6-C7-C8 -113°; C8-C9-C10-O11 153°; C9-C10-O11-H23 63°", "energy_above_the_lowest_kcal_per_mol": 2.63}
{"conformer": "4", "shape": "C1-S2-C5-C6 -114°; C5-C6-C7-C8 14°; C8-C9-C10-O11 149°; C9-C10-O11-H23 67°", "energy_above_the_lowest_kcal_per_mol": 2.70}
{"conformer": "5", "shape": "C1-S2-C5-C6 -111°; C5-C6-C7-C8 79°; C8-C9-C10-O11 149°; C9-C10-O11-H23 179°", "energy_above_the_lowest_kcal_per_mol": 3.43}

CS(=O)(=O)/C=C\[C@H]1C[C@H]1CO

{"conformer": "1", "shape": "C1-S2-C5-C6 -81°; C5-C6-C7-C8 -173°; C8-C9-C10-O11 158°; C9-C10-O11-H23 -39°; hydrogen bond O11-H···O3 2.05 Å", "energy_above_the_lowest_kcal_per_mol": 0.00}
{"conformer": "2", "shape": "C1-S2-C5-C6 -180°; C5-C6-C7-C8 -173°; C8-C9-C10-O11 157°; C9-C10-O11-H23 -41°; hydrogen bond O11-H···O3 2.01 Å", "energy_above_the_lowest_kcal_per_mol": 0.21}
{"conformer": "3", "shape": "C1-S2-C5-C6 73°; C5-C6-C7-C8 169°; C8-C9-C10-O11 148°; C9-C10-O11-H23 172°", "energy_above_the_lowest_kcal_per_mol": 0.72}
{"conformer": "4", "shape": "C1-S2-C5-C6 74°; C5-C6-C7-C8 167°; C8-C9-C10-O11 148°; C9-C10-O11-H23 75°", "energy_above_the_lowest_kcal_per_mol": 1.43}
{"conformer": "5", "shape": "C1-S2-C5-C6 75°; C5-C6-C7-C8 158°; C8-C9-C10-O11 -88°; C9-C10-O11-H23 54°", "energy_above_the_lowest_kcal_per_mol": 1.73}

CS(=O)(=O)/C=C\[C@H]1C[C@@H]1CO

{"conformer": "1", "shape": "C1-S2-C5-C6 -87°; C5-C6-C7-C8 173°; C8-C9-C10-O11 -148°; C9-C10-O11-H23 56°; hydrogen bond O11-H···O4 2.11 Å", "energy_above_the_lowest_kcal_per_mol": 0.00}
{"conformer": "2", "shape": "C1-S2-C5-C6 73°; C5-C6-C7-C8 162°; C8-C9-C10-O11 -145°; C9-C10-O11-H23 -175°", "energy_above_the_lowest_kcal_per_mol": 1.61}
{"conformer": "3", "shape": "C1-S2-C5-C6 -61°; C5-C6-C7-C8 -137°; C8-C9-C10-O11 -140°; C9-C10-O11-H23 -40°; hydrogen bond O11-H···O3 2.00 Å", "energy_above_the_lowest_kcal_per_mol": 2.48}

O=C(NC1CCOCOCC1)[C@]12CSCC[C@H]1CCCO2

{"conformer": "1", "shape": "O1-C2-N3-C4 -5°; C2-N3-C4-C5 -92°; O1-C2-C12-C13 87°; hydrogen bond N3-H···O9 2.19 Å", "energy_above_the_lowest_kcal_per_mol": 0.00}
{"conformer": "2", "shape": "O1-C2-N3-C4 -2°; C2-N3-C4-C5 -131°; O1-C2-C12-C13 84°", "energy_above_the_lowest_kcal_per_mol": 0.72}
{"conformer": "3", "shape": "O1-C2-N3-C4 -1°; C2-N3-C4-C5 75°; O1-C2-C12-C13 84°", "energy_above_the_lowest_kcal_per_mol": 1.49}
{"conformer": "4", "shape": "O1-C2-N3-C4 4°; C2-N3-C4-C5 -61°; O1-C2-C12-C13 85°", "energy_above_the_lowest_kcal_per_mol": 2.76}
{"conformer": "5", "shape": "O1-C2-N3-C4 7°; C2-N3-C4-C5 -155°; O1-C2-C12-C13 -111°", "energy_above_the_lowest_kcal_per_mol": 5.20}